Conformers (calculated, isolated molecules, atoms numbered as in the SMILES, hydrogens last, from a machine-learned potential, ±0.004 eV)

N#Cc1cccc(S(=O)(=O)NCC(N)=O)c1:

conformer,shape,ΔE (eV)
1,C6-C7-S8-O9 -28°; C7-S8-N11-C12 62°; S8-N11-C12-C13 -93°; N11-C12-C13-N14 164°; C12-C13-N14-H23 -8°,0.000
2,C6-C7-S8-O9 -146°; C7-S8-N11-C12 -61°; S8-N11-C12-C13 96°; N11-C12-C13-N14 -168°; C12-C13-N14-H23 -177°,0.042
3,C6-C7-S8-O9 150°; C7-S8-N11-C12 63°; S8-N11-C12-C13 102°; N11-C12-C13-N14 -31°; C12-C13-N14-H23 -173°; hydrogen bond N14-H···O10 2.18 Å,0.077
4,C6-C7-S8-O9 -38°; C7-S8-N11-C12 80°; S8-N11-C12-C13 94°; N11-C12-C13-N14 -43°; C12-C13-N14-H23 -174°; hydrogen bond N14-H···O10 2.05 Å,0.086

N#Cc1cccc(S(=O)(=O)NCCl)c1:

conformer,shape,ΔE (eV)
1,C6-C7-S8-O9 15°; C7-S8-N11-C12 74°; S8-N11-C12-Cl13 -84°,0.000
2,C6-C7-S8-O9 -165°; C7-S8-N11-C12 74°; S8-N11-C12-Cl13 -84°,0.001